Enthalpies of isomers, calculated (isolated molecules, 298.15 K)

**C12H23F4NO2SSi (±0.3 kcal/mol)**

isomer	relative enthalpy (kcal/mol)
CCO[C@]1([Si](C)(C)C)C[C@@](F)(C(F)(F)F)C[C@@H](OCN)S1	0.0
CCO[C@]1([Si](C)(C)C)C[C@@](F)(C(F)(F)F)C[C@H](OCN)S1	1.9
CCO[C@]1([Si](C)(C)C)C[C@](F)(C(F)(F)F)C[C@@H](OCN)S1	2.1

**C9H18NOPS (±0.2 kcal/mol)**

isomer	relative enthalpy (kcal/mol)
CP(C)[C@H]1CCC[C@@H]2SCO[C@@H]2N1	0.0
CP(C)[C@H]1CCC[C@H]2SCO[C@H]2N1	1.1
CP(C)[C@H]1CCC[C@H]2SCO[C@@H]2N1	3.0
CP(C)[C@H]1CCC[C@@H]2SCO[C@H]2N1	3.4

**C11H18N4OS (±0.3 kcal/mol)**

isomer	relative enthalpy (kcal/mol)
C=Cc1ccn(CNCO[C@H]2NC[C@@H](S)N2)c1	0.0
C=Cc1ccn(CNCO[C@H]2NC[C@H](S)N2)c1	4.6

**C9H11NO (±0.5 kcal/mol)**

isomer	relative enthalpy (kcal/mol)
Cc1ccc([C@H]2N[C@H]2O)cc1	0.0
OC[C@H]1N[C@H]1c1ccccc1	5.1
OC[N@]1C[C@H]1c1ccccc1	7.9
CO[C@H]1N[C@@H]1c1ccccc1	13.3
CO[C@H]1CN1c1ccccc1	16.9
c1ccc(N2CCCO2)cc1	22.7
C=C(C)[C@H]1N[C@@H]1c1ccco1	27.9
C=CC[C@H]1N[C@@H]1c1ccco1	31.4
C=C(C)N1C[C@H]1c1ccco1	31.6
O[N@]1C[C@H]1Cc1ccccc1	35.9
C[C@H]1C[N@]1Oc1ccccc1	39.9
c1coc(N2C[C@H]2C2CC2)c1	43.9

**C8H14O4Si (±0.2 kcal/mol)**

isomer	relative enthalpy (kcal/mol)
C[Si](C)(C)/C=C/C(=O)OCC(=O)O	0.0
C[Si](C)(C)/C=C\C(=O)OCC(=O)O	0.6

**C10H13F3N2 (±0.7 kcal/mol)**

isomer	relative enthalpy (kcal/mol)
NC[C@H](CC(F)(F)F)c1ccc(N)cc1	0.0
CN(C)CNc1cccc(C(F)(F)F)c1	17.6
CN(C)c1cccc(NCC(F)(F)F)c1	17.6
CC(C)NNc1ccc(C(F)(F)F)cc1	25.2
C[C@H](CNN)c1ccc(C(F)(F)F)cc1	28.4

**C7H12O (±0.4 kcal/mol)**

isomer	relative enthalpy (kcal/mol)
CC(C)(C)/C=C/C=O	0.0
OC/C=C/C1CCC1	24.2
CC(C)/C=C/[C@H]1CO1	27.9
C=CC/C=C/COC	30.8

**C8H15FN2 (±0.5 kcal/mol)**

isomer	relative enthalpy (kcal/mol)
C=C(N)[C@@]1(F)CC[C@H](N)CC1	0.0
CC(C)(C)[C@](N)(C#N)CCF	2.8